**Conformers (computed, isolated molecules, atoms numbered as in the SMILES, hydrogens last, ±0.004 eV)**

C/C=C/[C@@H]1C[C@@H](CN)C1:

conformer: shape | ΔE (eV)
1: C2-C3-C4-C5 -128°; C5-C6-C7-N8 171°; C6-C7-N8-H21 59° | 0.000
2: C2-C3-C4-C5 -129°; C5-C6-C7-N8 173°; C6-C7-N8-H21 -63° | 0.015
3: C2-C3-C4-C5 51°; C5-C6-C7-N8 -73°; C6-C7-N8-H21 58° | 0.094
4: C2-C3-C4-C5 52°; C5-C6-C7-N8 -70°; C6-C7-N8-H21 -65° | 0.104

C/C=C\[C@@H]1C[C@H](CN)C1:

1: C2-C3-C4-C5 -129°; C5-C6-C7-N8 -171°; C6-C7-N8-H21 58° | 0.000
2: C2-C3-C4-C5 -128°; C5-C6-C7-N8 70°; C6-C7-N8-H21 -179° | 0.002
3: C2-C3-C4-C5 -129°; C5-C6-C7-N8 -54°; C6-C7-N8-H21 59° | 0.024

CC(=O)NC[C@H](Br)CN:

1: C1-C2-N4-C5 -179°; C2-N4-C5-C6 95°; N4-C5-C6-Br7 60°; C5-C6-C8-N9 -62°; C6-C8-N9-H19 -155°; hydrogen bond N9-H···O3 2.14 Å | 0.000
2: C1-C2-N4-C5 -177°; C2-N4-C5-C6 -99°; N4-C5-C6-Br7 -174°; C5-C6-C8-N9 57°; C6-C8-N9-H19 54°; hydrogen bond N9-H···O3 2.19 Å | 0.082

O=C(COC(F)(F)F)NCc1ccc(Cl)cc1:

1: O1-C2-C3-O4 -178°; C2-C3-O4-C5 -178°; C3-O4-C5-F6 -180°; O1-C2-N9-C10 4°; C2-N9-C10-C11 91° | 0.000
2: O1-C2-C3-O4 -179°; C2-C3-O4-C5 180°; C3-O4-C5-F6 180°; O1-C2-N9-C10 -2°; C2-N9-C10-C11 -92° | 0.000
3: O1-C2-C3-O4 177°; C2-C3-O4-C5 172°; C3-O4-C5-F6 59°; O1-C2-N9-C10 3°; C2-N9-C10-C11 91° | 0.001
4: O1-C2-C3-O4 171°; C2-C3-O4-C5 -101°; C3-O4-C5-F6 55°; O1-C2-N9-C10 -6°; C2-N9-C10-C11 -93° | 0.020
5: O1-C2-C3-O4 180°; C2-C3-O4-C5 179°; C3-O4-C5-F6 60°; O1-C2-N9-C10 -1°; C2-N9-C10-C11 160° | 0.041